Electron affinities of radicals, calculated (gas phase, 298.15 K, machine-learned potential, ±1.8 kJ/mol)

| radical | anion | electron affinity (kJ/mol) |
| --- | --- | --- |
| [CH2]C(=O)C=CN | [CH2-]C(=O)C=CN | 168 |
| [O]c1cocn1 | [O-]c1cocn1 | 201 |
| CC(=O)C=C[NH] | CC(=O)C=C[NH-] | 228 |
| O=C(O)c1cc([S])on1 | O=C(O)c1cc([S-])on1 | 328 |
| [O]C(=O)c1cc(S)on1 | O=C([O-])c1cc(S)on1 | 388 |